Calculated conformers (isolated molecules, atoms numbered as in the SMILES, hydrogens last, ±0.1 kcal/mol):

NC[C@H](O)c1nnoc1F

conformer	shape	energy above the lowest (kcal/mol)
1	H11-N1-C2-C3 82°; N1-C2-C3-O4 48°; C2-C3-O4-H16 -35°; C2-C3-C5-N6 26°; hydrogen bond O4-H···N1 2.09 Å	0.00
2	H11-N1-C2-C3 85°; N1-C2-C3-O4 53°; C2-C3-O4-H16 -40°; C2-C3-C5-N6 -3°; hydrogen bond O4-H···N1 2.17 Å	0.10
3	H11-N1-C2-C3 -81°; N1-C2-C3-O4 -54°; C2-C3-O4-H16 38°; C2-C3-C5-N6 -85°; hydrogen bond O4-H···N1 2.16 Å	0.97
4	H11-N1-C2-C3 61°; N1-C2-C3-O4 -64°; C2-C3-O4-H16 174°; C2-C3-C5-N6 179°	2.77
5	H11-N1-C2-C3 81°; N1-C2-C3-O4 -173°; C2-C3-O4-H16 -81°; C2-C3-C5-N6 84°	2.98

NC[C@H](OC(=O)[C@H]1CC[C@H](C(F)(F)F)C1)S(N)(=O)=O

conformer	shape	energy above the lowest (kcal/mol)
1	H20-N1-C2-C3 -170°; N1-C2-C3-O4 -63°; C2-C3-O4-C5 170°; C3-O4-C5-O6 -2°; O4-C5-C7-C8 -88°; hydrogen bond N17-H···O6 2.11 Å	0.00
2	H20-N1-C2-C3 59°; N1-C2-C3-O4 -64°; C2-C3-O4-C5 137°; C3-O4-C5-O6 -9°; O4-C5-C7-C8 174°	0.46
3	H20-N1-C2-C3 -171°; N1-C2-C3-O4 -63°; C2-C3-O4-C5 171°; C3-O4-C5-O6 -3°; O4-C5-C7-C8 175°; hydrogen bond N17-H···O6 2.11 Å	0.53
4	H20-N1-C2-C3 71°; N1-C2-C3-O4 -63°; C2-C3-O4-C5 172°; C3-O4-C5-O6 -3°; O4-C5-C7-C8 169°; hydrogen bond N17-H···O6 2.28 Å	1.34
5	H20-N1-C2-C3 60°; N1-C2-C3-O4 -64°; C2-C3-O4-C5 136°; C3-O4-C5-O6 -8°; O4-C5-C7-C8 68°	2.29

NC[C@H](OC(=O)[C@@H]1CC[C@H](C(F)(F)F)C1)S(N)(=O)=O

conformer	shape	energy above the lowest (kcal/mol)
1	H20-N1-C2-C3 159°; N1-C2-C3-O4 57°; C2-C3-O4-C5 92°; C3-O4-C5-O6 -3°; O4-C5-C7-C8 171°; hydrogen bond N17-H···N1 2.16 Å	0.00
2	H20-N1-C2-C3 -61°; N1-C2-C3-O4 -65°; C2-C3-O4-C5 134°; C3-O4-C5-O6 -10°; O4-C5-C7-C8 -86°	3.28
3	H20-N1-C2-C3 60°; N1-C2-C3-O4 -171°; C2-C3-O4-C5 140°; C3-O4-C5-O6 -7°; O4-C5-C7-C8 -45°	4.47
4	H20-N1-C2-C3 -61°; N1-C2-C3-O4 -167°; C2-C3-O4-C5 170°; C3-O4-C5-O6 -1°; O4-C5-C7-C8 -159°; hydrogen bond N1-H···O18 2.25 Å; hydrogen bond N17-H···O6 2.28 Å	4.54
5	H20-N1-C2-C3 -59°; N1-C2-C3-O4 -64°; C2-C3-O4-C5 135°; C3-O4-C5-O6 -7°; O4-C5-C7-C8 -175°	4.88

NC[C@H](OC(=O)[C@@H]1CC[C@@H](C(F)(F)F)C1)S(N)(=O)=O

conformer	shape	energy above the lowest (kcal/mol)
1	H20-N1-C2-C3 58°; N1-C2-C3-O4 -64°; C2-C3-O4-C5 137°; C3-O4-C5-O6 -10°; O4-C5-C7-C8 -73°	0.00
2	H20-N1-C2-C3 161°; N1-C2-C3-O4 -71°; C2-C3-O4-C5 140°; C3-O4-C5-O6 -8°; O4-C5-C7-C8 -77°	0.10
3	H20-N1-C2-C3 -72°; N1-C2-C3-O4 -64°; C2-C3-O4-C5 119°; C3-O4-C5-O6 3°; O4-C5-C7-C8 95°	0.23
4	H20-N1-C2-C3 60°; N1-C2-C3-O4 -63°; C2-C3-O4-C5 126°; C3-O4-C5-O6 -6°; O4-C5-C7-C8 -173°	0.61

NC[C@H](O[C@@H]1CC[C@H]2CC[C@@](S)(C(=O)O)NCC[C@H]2C1)B(O)O

conformer	shape	energy above the lowest (kcal/mol)
1	H24-N1-C2-C3 73°; N1-C2-C3-O4 -174°; C2-C3-O4-C5 157°; C3-O4-C5-C6 -69°; C10-C11-S12-H39 70°; hydrogen bond O22-H···N1 1.89 Å	0.00
2	H24-N1-C2-C3 169°; N1-C2-C3-O4 -70°; C2-C3-O4-C5 95°; C3-O4-C5-C6 -166°; C10-C11-S12-H39 174°; hydrogen bond O22-H···O4 2.07 Å	0.85
3	H24-N1-C2-C3 -63°; N1-C2-C3-O4 -168°; C2-C3-O4-C5 105°; C3-O4-C5-C6 -68°; C10-C11-S12-H39 69°; hydrogen bond N1-H···O22 2.26 Å; hydrogen bond O23-H···O4 2.06 Å	1.09
4	H24-N1-C2-C3 -49°; N1-C2-C3-O4 59°; C2-C3-O4-C5 119°; C3-O4-C5-C6 -73°; C10-C11-S12-H39 51°; O4 on C5 axial; C9 on C8 axial; C18 on C19 equatorial	5.04

NC[C@H](Oc1ccccc1)[C@]1(N)CNSC1

conformer	shape	energy above the lowest (kcal/mol)
1	H17-N1-C2-C3 -167°; N1-C2-C3-O4 -145°; C2-C3-O4-C5 75°; C3-O4-C5-C6 -179°; C2-C3-C11-N12 -175°	0.00
2	H17-N1-C2-C3 64°; N1-C2-C3-O4 -65°; C2-C3-O4-C5 129°; C3-O4-C5-C6 -166°; C2-C3-C11-N12 -64°	0.30
3	H17-N1-C2-C3 -62°; N1-C2-C3-O4 -60°; C2-C3-O4-C5 126°; C3-O4-C5-C6 -163°; C2-C3-C11-N12 -64°	0.50
4	H17-N1-C2-C3 -175°; N1-C2-C3-O4 56°; C2-C3-O4-C5 90°; C3-O4-C5-C6 57°; C2-C3-C11-N12 -175°	2.28
5	H17-N1-C2-C3 178°; N1-C2-C3-O4 179°; C2-C3-O4-C5 81°; C3-O4-C5-C6 -176°; C2-C3-C11-N12 -74°; hydrogen bond N12-H···N1 2.26 Å	3.79